Distorted molecules, calculated positions (Å) and forces (eV/Å, ±0.009). Atoms in the order of the SMILES, hydrogens last

# O=C1OC[C@H](c2ccc(Cl)cc2)[C@H]1c1cccs1

Energy above the relaxed shape: 0.65 eV

29
positions, forces
O -0.43 3.76 -0.98 -1.64 -2.90 1.37
C -0.89 2.70 -0.51 2.29 3.18 -1.43
O -2.19 2.51 -0.27 -0.27 -0.72 0.40
C -2.35 1.18 0.33 -0.23 0.51 -0.66
C -1.17 0.39 -0.15 1.60 0.47 2.25
C -0.83 -0.77 0.71 0.10 -2.50 -0.32
C -0.53 -0.68 2.06 0.03 -0.08 1.32
C -0.21 -1.79 2.88 -0.25 -0.23 -0.69
C -0.19 -3.07 2.28 -0.06 2.09 -0.29
Cl 0.22 -4.41 3.22 0.18 -0.87 0.45
C -0.43 -3.19 0.91 0.16 -0.81 0.33
C -0.75 -2.09 0.14 -0.11 1.80 0.71
C -0.07 1.48 -0.11 0.76 0.30 -1.80
C 1.13 1.23 -1.07 -1.37 -1.11 2.98
C 1.38 1.71 -2.27 0.47 1.63 -2.72
C 2.58 1.14 -2.86 -0.73 0.96 -0.53
C 3.16 0.23 -2.05 1.36 -0.76 -1.06
S 2.32 0.03 -0.64 -1.11 -0.09 1.70
H -2.35 1.27 1.39 0.06 0.27 0.69
H -3.28 0.76 0.02 -0.62 0.00 -0.33
H -1.25 0.08 -1.14 -0.40 -0.44 -1.76
H -0.59 0.29 2.57 0.10 -0.17 -0.19
H -0.01 -1.70 3.96 -0.14 0.13 -0.72
H -0.34 -4.19 0.49 -0.14 0.29 -0.12
H -0.95 -2.19 -0.91 -0.03 -0.21 -0.38
H 0.32 1.68 0.89 -0.16 -0.24 0.21
H 0.78 2.53 -2.74 0.67 -0.97 0.47
H 2.94 1.47 -3.83 0.03 -0.21 0.17
H 4.04 -0.42 -2.22 -0.56 0.68 -0.03

# C=CC/C=C/CO[C@H](C=C)OC(C)=O

Energy above the relaxed shape: 5.36 eV

30
positions, forces
C -1.32 2.95 0.07 2.36 -0.61 -4.99
C -2.03 3.00 1.14 -0.22 -0.28 4.23
C -1.81 2.02 2.35 -0.68 -3.80 -5.14
C -0.68 0.90 2.04 -1.26 12.10 0.63
C -0.91 -0.27 1.91 -1.86 -12.08 -1.56
C 0.21 -1.32 1.52 -17.13 -7.52 5.09
O -0.32 -2.24 0.51 1.92 3.56 -2.44
C -0.06 -1.43 -0.71 0.98 -4.63 1.11
C -0.70 -2.09 -1.81 -2.05 -1.01 -1.27
C -0.16 -2.39 -2.96 -3.52 -3.12 -2.28
O 1.35 -1.39 -0.96 0.08 0.85 -0.08
C 1.92 -0.16 -0.95 3.87 -1.58 0.35
C 3.43 -0.20 -1.22 -2.23 -7.79 -1.41
O 1.45 0.85 -0.59 -2.60 2.42 0.59
H -1.54 3.72 -0.70 0.29 -0.49 0.47
H -0.54 2.16 -0.37 -1.91 1.62 1.71
H -2.66 3.89 1.34 0.26 -0.90 -0.21
H -1.45 2.41 3.17 1.07 2.72 4.01
H -2.76 1.48 2.52 0.48 0.33 0.23
H 0.22 1.30 1.71 1.79 0.80 -0.05
H -1.96 -0.68 2.07 1.55 0.16 -0.19
H 0.04 -2.13 2.35 1.40 1.80 -0.56
H 1.02 -1.02 1.44 12.85 4.59 -1.72
H -0.44 -0.51 -0.62 -1.08 3.59 0.90
H -1.76 -2.35 -1.72 0.38 0.39 0.46
H -0.76 -3.06 -3.74 1.07 1.89 1.81
H 0.82 -2.40 -3.19 3.21 0.68 -0.50
H 3.85 -1.07 -0.58 -0.36 1.94 -0.11
H 3.51 -0.88 -2.16 0.01 1.55 0.78
H 3.98 0.63 -1.32 1.33 2.82 0.12